Heats of reaction, calculated (isolated molecules, 298.15 K, from a machine-learned potential, ±0.5 kcal/mol)

reaction: type | heat of reaction (kcal/mol)
- C#Cc1ccc(C)o1 + hydrogen ([H][H]) ⇌ C=Cc1ccc(C)o1: hydrogenation of the C#C bond to C=C | -44.1